Conformers (computed, isolated molecules, atoms numbered as in the SMILES, hydrogens last, ±0.1 kcal/mol)

CS[C@H]1C[N@@]1[SiH3]:

conformer	shape	ΔE (kcal/mol)
1	C1-S2-C3-C4 -158°	0.00
2	C1-S2-C3-C4 74°	2.13

CS[C@H]1CN1c1ccco1:

conformer	shape	ΔE (kcal/mol)
1	C1-S2-C3-C4 -140°; C4-N5-C6-C7 34°	0.00
2	C1-S2-C3-C4 -141°; C4-N5-C6-C7 151°	0.61
3	C1-S2-C3-C4 -155°; C4-N5-C6-C7 167°	0.90
4	C1-S2-C3-C4 90°; C4-N5-C6-C7 148°	2.12